**Computed conformers (gas phase, atoms numbered as in the SMILES, hydrogens last, from a machine-learned potential, ±0.004 eV)**

**CC(C)[C@]12CC[C@H](C(C)(C)C)[C@H]1CS[C@H](/C=C\O)OC2**

conformer,shape,ΔE (eV)
1,C1-C2-C4-C5 51°; C6-C7-C8-C9 160°; S14-C15-C16-C17 -120°; C16-C17-O18-H48 -2°; hydrogen bond O18-H···O19 1.81 Å,0.000
2,C1-C2-C4-C5 -174°; C6-C7-C8-C9 57°; S14-C15-C16-C17 -103°; C16-C17-O18-H48 -4°; hydrogen bond O18-H···O19 1.85 Å,0.002
3,C1-C2-C4-C5 -70°; C6-C7-C8-C9 57°; S14-C15-C16-C17 -99°; C16-C17-O18-H48 -6°; hydrogen bond O18-H···O19 1.85 Å,0.006
4,C1-C2-C4-C5 -72°; C6-C7-C8-C9 -77°; S14-C15-C16-C17 -140°; C16-C17-O18-H48 3°; hydrogen bond O18-H···O19 1.82 Å,0.080
5,C1-C2-C4-C5 -177°; C6-C7-C8-C9 176°; S14-C15-C16-C17 62°; C16-C17-O18-H48 -19°,0.088

**CC(C)[C@]12CC[C@H](C(C)(C)C)[C@@H]1CS[C@H](/C=C/O)OC2**

conformer,shape,ΔE (eV)
1,C1-C2-C4-C5 -74°; C6-C7-C8-C9 166°; S14-C15-C16-C17 -120°; C16-C17-O18-H48 -2°,0.000
2,C1-C2-C4-C5 -74°; C6-C7-C8-C9 50°; S14-C15-C16-C17 -118°; C16-C17-O18-H48 180°,0.041
3,C1-C2-C4-C5 50°; C6-C7-C8-C9 -69°; S14-C15-C16-C17 26°; C16-C17-O18-H48 1°,0.074
4,C1-C2-C4-C5 -37°; C6-C7-C8-C9 46°; S14-C15-C16-C17 -123°; C16-C17-O18-H48 -3°,0.111

**CC(C)[C@]12CC[C@H](C(C)(C)C)[C@@H]1CS[C@@H](/C=C\O)OC2**

conformer,shape,ΔE (eV)
1,C1-C2-C4-C5 -74°; C6-C7-C8-C9 50°; S14-C15-C16-C17 -15°; C16-C17-O18-H48 -7°,0.000
2,C1-C2-C4-C5 -66°; C6-C7-C8-C9 169°; S14-C15-C16-C17 -35°; C16-C17-O18-H48 7°,0.081
3,C1-C2-C4-C5 -76°; C6-C7-C8-C9 168°; S14-C15-C16-C17 105°; C16-C17-O18-H48 4°; hydrogen bond O18-H···O19 1.83 Å,0.108
4,C1-C2-C4-C5 -164°; C6-C7-C8-C9 -73°; S14-C15-C16-C17 108°; C16-C17-O18-H48 4°; hydrogen bond O18-H···O19 1.83 Å,0.161

**O/N=C/[C@H]1N[C@H](CSc2cccnc2)CCCCS1**

conformer,shape,ΔE (eV)
1,H20-O1-N2-C3 168°; N2-C3-C4-N5 6°; N5-C6-C7-S8 167°; C6-C7-S8-C9 -61°; C7-S8-C9-C10 156°; hydrogen bond O1-H···N13 2.03 Å,0.000
2,H20-O1-N2-C3 -179°; N2-C3-C4-N5 -22°; N5-C6-C7-S8 172°; C6-C7-S8-C9 -59°; C7-S8-C9-C10 -57°,0.062
3,H20-O1-N2-C3 -161°; N2-C3-C4-N5 5°; N5-C6-C7-S8 75°; C6-C7-S8-C9 -90°; C7-S8-C9-C10 -51°; hydrogen bond N5-H···N2 2.14 Å,0.094
4,H20-O1-N2-C3 -176°; N2-C3-C4-N5 119°; N5-C6-C7-S8 83°; C6-C7-S8-C9 -62°; C7-S8-C9-C10 -74°,0.123
5,H20-O1-N2-C3 -180°; N2-C3-C4-N5 112°; N5-C6-C7-S8 169°; C6-C7-S8-C9 90°; C7-S8-C9-C10 56°,0.162